Conformers of CC(=O)O[C@H](O)[C@@H](O)CC(F)(F)F (calculated, gas phase, atoms numbered as in the SMILES, hydrogens last, machine-learned potential, ±0.4 kJ/mol)

conformer,shape,energy above the lowest (kJ/mol)
1,C1-C2-O4-C5 -177°; C2-O4-C5-O6 -65°; O4-C5-O6-H18 69°; O4-C5-C7-O8 67°; C5-C7-O8-H20 42°; hydrogen bond O6-H···O3 2.10 Å; hydrogen bond O8-H···O6 2.17 Å,0.0
2,C1-C2-O4-C5 -175°; C2-O4-C5-O6 -70°; O4-C5-O6-H18 75°; O4-C5-C7-O8 179°; C5-C7-O8-H20 -49°; hydrogen bond O6-H···O3 2.21 Å,0.7
3,C1-C2-O4-C5 -177°; C2-O4-C5-O6 -65°; O4-C5-O6-H18 67°; O4-C5-C7-O8 66°; C5-C7-O8-H20 46°; hydrogen bond O6-H···O3 2.09 Å,3.1
4,C1-C2-O4-C5 -178°; C2-O4-C5-O6 -67°; O4-C5-O6-H18 70°; O4-C5-C7-O8 -65°; C5-C7-O8-H20 -82°; hydrogen bond O6-H···O3 2.15 Å,5.4
5,C1-C2-O4-C5 176°; C2-O4-C5-O6 -152°; O4-C5-O6-H18 -77°; O4-C5-C7-O8 67°; C5-C7-O8-H20 -73°; hydrogen bond O6-H···O8 2.21 Å,8.6